Bond strengths of CCC1CC(=O)N(Cc2ccccc2)C1 (calculated, gas phase, 298.15 K, machine-learned potential, ±0.6 kcal/mol):

bond	radicals formed	bond dissociation enthalpy (kcal/mol)
C-C	[CH3] + [CH2]C1CC(=O)N(Cc2ccccc2)C1	89.8
C-C	[CH2]C + O=C1C[CH]CN1Cc1ccccc1	87.3
C-N	CCC1C[N]C(=O)C1 + [CH2]c1ccccc1	83.5
C-C	[CH2]N1CC(CC)CC1=O + [c]1ccccc1	96.2
C-H	[CH2]CC1CC(=O)N(Cc2ccccc2)C1 + [H]	101.3
C-H	C[CH]C1CC(=O)N(Cc2ccccc2)C1 + [H]	99.0
C-H	CC[C]1CC(=O)N(Cc2ccccc2)C1 + [H]	96.7
C-H	CCC1[CH]C(=O)N(Cc2ccccc2)C1 + [H]	95.2
C-H	CCC1CC(=O)N([CH]c2ccccc2)C1 + [H]	86.8
C-H	CCC1CC(=O)N(Cc2[c]cccc2)C1 + [H]	112.5
C-H	CCC1CC(=O)N(Cc2c[c]ccc2)C1 + [H]	112.5
C-H	CCC1CC(=O)N(Cc2cc[c]cc2)C1 + [H]	112.8
C-H	CCC1[CH]N(Cc2ccccc2)C(=O)C1 + [H]	93.2